Distorted molecules, computed forces (kcal/mol/Å, ±0.2) and positions (Å). Atoms in the order of the SMILES, hydrogens last

# CC#CC(=N)CS

Energy above the relaxed shape: 94.1 kcal/mol

{"atoms": ["C", "C", "C", "C", "N", "C", "S", "H", "H", "H", "H", "H", "H", "H"],
 "forces": [[-16.6, 22.7, 22.6], [164.2, 188.4, -125.3], [-143.2, -179.2, 174.6], [31.8, -17.1, -191.4], [-111.2, -119.4, 33.7], [15.2, -61.9, -190.5], [-38.9, 42.3, 46.9], [-10.7, -17.1, -17.4], [6.1, -11.4, 12.5], [3.1, -0.4, 13.7], [98.9, 192.8, 109.6], [-35.4, -28.8, 47.5], [24.8, 2.9, 74.5], [12.0, -14.0, -11.1]],
 "positions": [[1.519, 2.084, -1.435], [0.71, 1.192, -0.527], [0.036, 0.315, -0.263], [-0.7, -0.396, 0.993], [-1.147, -0.024, 2.031], [-1.268, -1.592, 0.491], [0.157, -2.947, -0.055], [2.135, 2.802, -0.829], [2.116, 1.577, -2.188], [0.825, 2.671, -2.063], [-0.723, 0.598, 2.461], [-2.094, -2.054, 0.872], [-1.665, -1.452, -0.723], [0.415, -2.887, 1.276]]}

# OB(O)/C=C/OCBr

Energy above the relaxed shape: 116.8 kcal/mol

{"atoms": ["O", "B", "O", "C", "C", "O", "C", "Br", "H", "H", "H", "H", "H", "H"],
 "forces": [[-132.7, -67.1, 65.3], [82.0, -384.2, 118.5], [-25.9, 47.3, -13.7], [67.6, 375.4, -192.5], [50.5, 17.4, 37.7], [-25.2, -10.1, 1.8], [10.9, 55.9, -118.6], [-2.8, -8.8, -4.8], [10.3, 45.9, -23.7], [-13.0, 21.8, -6.7], [37.0, -41.8, 23.2], [-57.7, 3.0, -6.6], [3.1, -42.9, 80.0], [-4.0, -11.9, 40.1]],
 "positions": [[-1.621, -1.917, 1.231], [-0.621, -1.379, 0.698], [0.644, -2.508, 0.766], [-0.342, -0.242, 0.271], [0.851, 0.016, -0.365], [1.235, 1.216, -0.937], [0.257, 2.188, -1.113], [-0.067, 3.327, 0.399], [-1.629, -2.84, 1.605], [0.586, -3.348, 1.254], [-1.155, 0.577, 0.001], [1.875, -0.516, -0.236], [0.574, 2.959, -2.151], [-0.615, 1.865, -1.724]]}

# NC[C@@H](CCl)[C@@H]1CO1

Energy above the relaxed shape: 10.0 kcal/mol

{"atoms": ["N", "C", "C", "C", "Cl", "C", "C", "O", "H", "H", "H", "H", "H", "H", "H", "H", "H", "H"],
 "forces": [[9.2, -27.8, -24.6], [-34.8, -36.8, 3.4], [65.9, 25.3, -25.4], [62.5, -43.2, 11.0], [-10.4, -4.5, -7.7], [-47.1, -23.3, -8.4], [30.0, -15.9, 24.2], [-13.7, 25.8, 8.7], [3.7, 17.5, 21.3], [-0.4, 16.5, -7.5], [3.4, 24.9, 3.0], [9.4, 6.4, -2.3], [-46.6, 5.9, 45.6], [-29.6, 3.8, 13.9], [-13.7, 21.9, -25.1], [27.7, -1.8, -21.6], [-23.4, -2.7, -1.5], [7.9, 8.2, -7.1]],
 "positions": [[-0.012, 0.507, -2.099], [-0.921, 0.655, -0.998], [-0.463, -0.144, 0.21], [-0.123, -1.549, -0.101], [-1.443, -2.475, -0.802], [0.801, 0.531, 0.803], [1.043, 0.529, 2.228], [0.548, 1.671, 1.578], [-0.211, -0.349, -2.658], [-0.143, 1.235, -2.765], [-1.03, 1.665, -0.698], [-1.949, 0.289, -1.219], [-1.191, -0.146, 0.926], [0.779, -1.621, -0.791], [0.207, -2.133, 0.826], [1.585, 0.675, 0.126], [2.102, 0.617, 2.566], [0.349, -0.004, 2.896]]}

# CC/C=C/N[N+](=O)[O-]

Energy above the relaxed shape: 31.5 kcal/mol

{"atoms": ["C", "C", "C", "C", "N", "N", "O", "O", "H", "H", "H", "H", "H", "H", "H", "H"],
 "forces": [[-95.0, 3.6, -7.2], [-5.6, -47.5, -73.9], [-7.3, 17.5, 108.9], [-1.9, 35.4, 6.1], [87.4, 107.3, -94.5], [-74.7, -129.6, 101.1], [27.9, 41.1, -21.5], [26.1, 50.4, -49.0], [22.6, 21.5, 8.4], [15.2, 12.5, -28.6], [43.9, -20.1, 35.4], [12.5, 30.7, 2.5], [25.0, 3.8, 15.8], [-2.1, -5.2, -11.3], [-34.5, -51.5, -13.6], [-39.5, -69.9, 21.4]],
 "positions": [[0.922, -0.741, -2.346], [0.081, 0.415, -1.649], [-0.515, -0.097, -0.454], [-0.225, 0.453, 0.776], [-0.939, 0.124, 2.046], [-0.221, 0.385, 3.16], [0.728, 1.069, 3.258], [-0.699, -0.352, 4.152], [0.209, -1.602, -2.565], [1.308, -0.433, -3.27], [1.661, -1.051, -1.711], [0.739, 1.204, -1.434], [-0.751, 0.685, -2.369], [-1.238, -0.897, -0.428], [0.478, 1.386, 0.949], [-1.438, -0.677, 2.015]]}

# CN(/C=C\c1ccc(N)cc1)CN

Energy above the relaxed shape: 26.6 kcal/mol

{"atoms": ["C", "N", "C", "C", "C", "C", "C", "C", "N", "C", "C", "C", "N", "H", "H", "H", "H", "H", "H", "H", "H", "H", "H", "H", "H", "H", "H", "H"],
 "forces": [[72.1, -8.9, 29.7], [-10.1, 37.0, -7.6], [39.1, -29.8, 3.3], [-51.2, 35.5, -40.8], [41.7, -1.8, -47.7], [17.6, 8.4, 26.5], [-30.9, -2.5, 42.2], [22.5, -13.9, 65.3], [-47.2, 41.2, 17.4], [21.7, 6.0, -4.0], [-43.6, 2.0, -46.5], [63.3, -79.9, -7.3], [20.8, -14.9, 69.1], [-25.8, 0.1, 12.6], [-27.7, -8.1, 1.3], [-3.9, 6.2, -30.4], [-12.2, -1.1, 15.8], [-1.1, -12.4, 34.4], [-2.7, -3.9, 7.6], [0.0, 5.5, -51.2], [20.4, -19.9, 29.2], [5.4, -15.0, -54.3], [-6.4, 0.1, -10.6], [16.6, -2.9, 17.3], [-27.2, 13.6, 2.5], [-14.3, 23.2, -33.9], [-32.9, 21.4, -3.0], [-4.1, 14.8, -37.0]],
 "positions": [[3.383, -1.095, 0.55], [2.048, -0.75, 0.272], [1.919, 0.052, -0.885], [0.837, 0.671, -1.288], [-0.485, 0.853, -0.608], [-0.636, 0.848, 0.749], [-1.819, 1.207, 1.316], [-2.956, 1.493, 0.491], [-4.164, 1.684, 1.131], [-2.835, 1.427, -0.861], [-1.563, 1.176, -1.383], [1.064, -1.775, 0.473], [1.207, -2.903, -0.55], [3.965, -1.715, -0.205], [4.092, -0.218, 0.611], [3.467, -1.569, 1.579], [2.799, 0.074, -1.565], [0.888, 1.128, -2.327], [0.258, 0.684, 1.332], [-1.916, 1.179, 2.474], [-4.828, 2.24, 0.531], [-4.159, 2.028, 2.144], [-3.678, 1.655, -1.476], [-1.567, 1.21, -2.49], [0.079, -1.432, 0.386], [1.283, -2.281, 1.487], [2.153, -3.356, -0.519], [0.984, -2.606, -1.451]]}

# N#CC=C=Cc1ccc(C#N)cc1

Energy above the relaxed shape: 141.2 kcal/mol

{"atoms": ["N", "C", "C", "C", "C", "C", "C", "C", "C", "C", "N", "C", "C", "H", "H", "H", "H", "H", "H"],
 "forces": [[-97.5, 31.0, 215.4], [123.0, -41.7, -270.2], [-125.2, 105.2, -44.7], [70.7, -54.2, 80.0], [99.4, 29.5, 92.5], [-115.7, -49.0, -78.6], [125.7, -19.6, 80.7], [-73.3, 67.0, -105.3], [183.5, -57.6, 237.8], [-69.9, -129.7, -16.0], [25.0, 172.0, -25.1], [-74.3, -51.3, -183.8], [28.4, 90.6, 65.2], [13.2, -35.1, 2.9], [-51.3, -29.6, -56.2], [-40.8, -36.4, -11.0], [-10.3, -6.1, -0.5], [-13.3, 15.2, 34.8], [2.7, -0.3, -17.8]],
 "positions": [[-0.532, 3.189, -4.123], [-1.063, 3.279, -2.904], [-1.445, 2.671, -1.709], [-0.633, 2.328, -0.839], [0.103, 1.79, 0.067], [0.416, 0.381, 0.365], [0.844, -0.109, 1.543], [1.101, -1.569, 1.885], [0.362, -2.431, 0.873], [0.751, -3.869, 1.258], [0.653, -5.103, 1.47], [-0.386, -1.874, 0.001], [-0.337, -0.62, -0.472], [-2.417, 3.182, -1.414], [0.799, 2.475, 0.873], [1.54, 0.666, 2.106], [1.839, -1.84, 2.629], [-0.696, -2.588, -0.838], [-1.039, -0.264, -1.193]]}